# Enthalpies of homolysis of O=C(O)OCc1cccs1 (computed, gas phase, 298.15 K, ±0.5 kcal/mol)

{"bond": "C-H", "radicals_formed": "O=C(O)OCc1cc[c]s1 + hydrogen atom, [H]", "enthalpy_of_homolysis_kcal_per_mol": 117.6}
{"bond": "C-H", "radicals_formed": "O=C(O)OCc1[c]ccs1 + hydrogen atom, [H]", "enthalpy_of_homolysis_kcal_per_mol": 115.7}
{"bond": "C-H", "radicals_formed": "O=C(O)OCc1c[c]cs1 + hydrogen atom, [H]", "enthalpy_of_homolysis_kcal_per_mol": 115.6}
{"bond": "C-O", "radicals_formed": "O=[C]OCc1cccs1 + hydroxyl radical, [OH]", "enthalpy_of_homolysis_kcal_per_mol": 111.5}
{"bond": "O-H", "radicals_formed": "[O]C(=O)OCc1cccs1 + hydrogen atom, [H]", "enthalpy_of_homolysis_kcal_per_mol": 110.3}
{"bond": "C-C", "radicals_formed": "[CH2]OC(=O)O + [c]1cccs1", "enthalpy_of_homolysis_kcal_per_mol": 107.4}
{"bond": "C-O", "radicals_formed": "O=[C]O + [O]Cc1cccs1", "enthalpy_of_homolysis_kcal_per_mol": 102.7}
{"bond": "C-H", "radicals_formed": "O=C(O)O[CH]c1cccs1 + hydrogen atom, [H]", "enthalpy_of_homolysis_kcal_per_mol": 86.0}
{"bond": "C-O", "radicals_formed": "[O]C(=O)O + [CH2]c1cccs1", "enthalpy_of_homolysis_kcal_per_mol": 74.3}